Geometry, computed (gas phase, Å, at the energy minimum)

**C=C(C=O)/C=C/CO, C6H8O2**

Rotational constants (GHz): 3.713, 1.135, 0.878

16
C=C(C=O)/C=C/CO C6H8O2
H 1.022 0.572 -0.830
H 1.894 0.549 2.413
H -0.316 -0.581 1.660
H -0.429 1.054 -2.692
C 0.477 -0.213 1.023
O 2.880 0.153 0.709
C -2.335 -0.316 -0.227
C -1.261 0.661 -2.125
H 2.051 -1.164 2.080
C 1.852 -0.194 1.615
C -1.101 0.193 -0.874
C 0.207 0.191 -0.224
H 2.940 -0.542 0.051
O -2.417 -0.786 0.885
H -2.233 0.658 -2.597
H -3.231 -0.236 -0.867

**C=C(C=O)/C=C\CO, C6H8O2**

Rotational constants (GHz): 3.320, 1.587, 1.185

16
C=C(C=O)/C=C\CO C6H8O2
H -0.996 -2.411 -0.060
H 2.425 1.657 1.292
O -2.193 -0.370 -1.637
C -0.844 -0.784 -1.533
H 2.645 -0.154 1.604
H -0.160 0.049 -1.710
C 2.017 0.655 1.260
H -0.688 -1.511 -2.329
C 0.150 -0.898 0.789
C -0.566 -1.428 -0.209
C 0.773 0.438 0.803
C 0.006 1.649 0.430
O -1.158 1.674 0.096
H 0.584 2.586 0.506
H 0.302 -1.488 1.686
H -2.296 0.334 -0.988

**C=C(C=O)/C=C\[N+](=O)[O-], C5H5NO3**

Rotational constants (GHz): 4.107, 0.909, 0.793

14
C=C(C=O)/C=C\[N+](=O)[O-] C5H5NO3
H -0.734 1.642 -0.840
C -1.110 -0.848 1.011
C 0.813 0.309 -0.228
H 0.846 -0.861 1.563
O -2.053 -0.363 -1.050
C 2.254 0.021 -0.428
O 2.873 -0.802 0.205
H -1.435 -1.396 1.879
C 0.159 -0.488 0.813
H 0.920 1.857 -1.632
O -3.326 -0.485 0.705
C 0.291 1.321 -0.934
N -2.238 -0.535 0.146
H 2.740 0.628 -1.210

**C=C(Cl)/C=C/C(C)C, C7H11Cl**

Rotational constants (GHz): 3.210, 0.746, 0.695

19
C=C(Cl)/C=C/C(C)C C7H11Cl
H -0.488 -0.393 1.672
C 1.435 -1.173 -1.805
H 2.644 -2.465 -2.960
C -0.683 0.454 1.009
H -0.080 0.977 -1.049
C -2.190 0.565 0.786
H -0.646 1.905 2.619
H 2.208 -3.031 -1.243
H -2.590 -0.340 0.330
C 2.140 -2.287 -2.024
C 0.738 -0.887 -0.560
H -2.708 0.734 1.730
Cl 1.332 0.017 -3.067
H -0.332 2.588 1.024
C -0.148 1.726 1.666
H 0.924 1.659 1.843
C 0.018 0.207 -0.290
H 0.839 -1.661 0.194
H -2.415 1.404 0.125